**Bonds broken and formed (computed, gas phase, 298.15 K, bond dissociation enthalpies in kJ/mol, machine-learned potential, ±3 kJ/mol)**

ONC(OCOc1ccccc1)c1ccccc1 + Br -> Brc1ccccc1 + ONCOCOc1ccccc1: ΔH 39 kJ/mol
  broken: C-C in ONC(OCOc1ccccc1)c1ccccc1 420, Br-H in Br 365
  formed: C-Br in Brc1ccccc1 343, C-H in ONCOCOc1ccccc1 403